**Computed bond dissociation enthalpy by substituent (gas phase, 298.15 K, ±0.5 kcal/mol)**

substituent: molecule, product, bond dissociation enthalpy (kcal/mol)
tert-butyl: CC(C)(C)C(=O)C(=O)c1ccc(F)cc1, CC(C)(C)[C]=O + O=[C]c1ccc(F)cc1, 71.1
4-aminophenyl: Nc1ccc(C(=O)C(=O)c2ccc(F)cc2)cc1, Nc1ccc([C]=O)cc1 + O=[C]c1ccc(F)cc1, 73.0
dimethylphosphino: CP(C)C(=O)C(=O)c1ccc(F)cc1, CP(C)[C]=O + O=[C]c1ccc(F)cc1, 66.4
hydroxy: O=C(O)C(=O)c1ccc(F)cc1, O=[C]O + O=[C]c1ccc(F)cc1, 80.5
ethynyl: C#CC(=O)C(=O)c1ccc(F)cc1, C#C[C]=O + O=[C]c1ccc(F)cc1, 70.2
silyl: O=C([SiH3])C(=O)c1ccc(F)cc1, O=[C][SiH3] + O=[C]c1ccc(F)cc1, 65.1
H: O=CC(=O)c1ccc(F)cc1, [CH]=O + O=[C]c1ccc(F)cc1, 71.5

methyl: COc1nc(C)cs1, COc1nc(C)[c]s1 + [H], 118.5
nitro: COc1nc([N+](=O)[O-])cs1, COc1nc([N+](=O)[O-])[c]s1 + [H], 121.0
aminomethyl: COc1nc(CN)cs1, COc1nc(CN)[c]s1 + [H], 118.6
bromo: COc1nc(Br)cs1, COc1nc(Br)[c]s1 + [H], 120.1
tert-butyl: COc1nc(C(C)(C)C)cs1, COc1nc(C(C)(C)C)[c]s1 + [H], 118.1
vinyl: C=Cc1csc(OC)n1, C=Cc1[c]sc(OC)n1 + [H], 118.6
dimethylamino: COc1nc(N(C)C)cs1, COc1nc(N(C)C)[c]s1 + [H], 108.8
ethyl: CCc1csc(OC)n1, CCc1[c]sc(OC)n1 + [H], 118.4
fluoro: COc1nc(F)cs1, COc1nc(F)[c]s1 + [H], 121.0
ethynyl: C#Cc1csc(OC)n1, C#Cc1[c]sc(OC)n1 + [H], 119.3
carbamoyl: COc1nc(C(N)=O)cs1, COc1nc(C(N)=O)[c]s1 + [H], 120.6
cyclopropyl: COc1nc(C2CC2)cs1, COc1nc(C2CC2)[c]s1 + [H], 118.3
methoxy: COc1csc(OC)n1, COc1[c]sc(OC)n1 + [H], 116.2
acetoxy: COc1nc(OC(C)=O)cs1, COc1nc(OC(C)=O)[c]s1 + [H], 118.9
trifluoromethyl: COc1nc(C(F)(F)F)cs1, COc1nc(C(F)(F)F)[c]s1 + [H], 120.0
methylthio: COc1nc(SC)cs1, COc1nc(SC)[c]s1 + [H], 119.3
formyl: COc1nc(C=O)cs1, COc1nc(C=O)[c]s1 + [H], 120.1
isopropyl: COc1nc(C(C)C)cs1, COc1nc(C(C)C)[c]s1 + [H], 118.3
phenyl: COc1nc(-c2ccccc2)cs1, COc1nc(-c2ccccc2)[c]s1 + [H], 117.9
methoxycarbonyl: COC(=O)c1csc(OC)n1, COC(=O)c1[c]sc(OC)n1 + [H], 119.6
chloro: COc1nc(Cl)cs1, COc1nc(Cl)[c]s1 + [H], 120.2
H: COc1nccs1, COc1nc[c]s1 + [H], 118.7
benzyl: COc1nc(Cc2ccccc2)cs1, COc1nc(Cc2ccccc2)[c]s1 + [H], 119.2
amino: COc1nc(N)cs1, COc1nc(N)[c]s1 + [H], 111.6
acetyl: COc1nc(C(C)=O)cs1, COc1nc(C(C)=O)[c]s1 + [H], 120.1
cyano: COc1nc(C#N)cs1, COc1nc(C#N)[c]s1 + [H], 119.9
hydroxymethyl: COc1nc(CO)cs1, COc1nc(CO)[c]s1 + [H], 118.9
acetamido: COc1nc(NC(C)=O)cs1, COc1nc(NC(C)=O)[c]s1 + [H], 119.9
methylsulfonyl: COc1nc(S(C)(=O)=O)cs1, COc1nc(S(C)(=O)=O)[c]s1 + [H], 121.0
carboxy: COc1nc(C(=O)O)cs1, COc1nc(C(=O)O)[c]s1 + [H], 120.6
hydroxy: COc1nc(O)cs1, COc1nc(O)[c]s1 + [H], 116.7

H: C#Cc1ccsc1, C#Cc1[c]scc1 + [H], 118.9
tert-butyl: C#Cc1cscc1C(C)(C)C, C#Cc1[c]scc1C(C)(C)C + [H], 118.4
carbamoyl: C#Cc1cscc1C(N)=O, C#Cc1[c]scc1C(N)=O + [H], 118.6
nitro: C#Cc1cscc1[N+](=O)[O-], C#Cc1[c]scc1[N+](=O)[O-] + [H], 119.4
acetoxy: C#Cc1cscc1OC(C)=O, C#Cc1[c]scc1OC(C)=O + [H], 119.0
ethynyl: C#Cc1cscc1C#C, C#Cc1[c]scc1C#C + [H], 119.0
carboxy: C#Cc1cscc1C(=O)O, C#Cc1[c]scc1C(=O)O + [H], 119.3
dimethylamino: C#Cc1cscc1N(C)C, C#Cc1[c]scc1N(C)C + [H], 118.3
trifluoromethyl: C#Cc1cscc1C(F)(F)F, C#Cc1[c]scc1C(F)(F)F + [H], 119.4
ethyl: C#Cc1cscc1CC, C#Cc1[c]scc1CC + [H], 118.5
benzyl: C#Cc1cscc1Cc1ccccc1, C#Cc1[c]scc1Cc1ccccc1 + [H], 118.3
vinyl: C#Cc1cscc1C=C, C#Cc1[c]scc1C=C + [H], 118.9
hydroxymethyl: C#Cc1cscc1CO, C#Cc1[c]scc1CO + [H], 118.7
methylsulfonyl: C#Cc1cscc1S(C)(=O)=O, C#Cc1[c]scc1S(C)(=O)=O + [H], 119.0
amino: C#Cc1cscc1N, C#Cc1[c]scc1N + [H], 118.7
acetamido: C#Cc1cscc1NC(C)=O, C#Cc1[c]scc1NC(C)=O + [H], 118.9
cyano: C#Cc1cscc1C#N, C#Cc1[c]scc1C#N + [H], 119.6
hydroxy: C#Cc1cscc1O, C#Cc1[c]scc1O + [H], 118.7
chloro: C#Cc1cscc1Cl, C#Cc1[c]scc1Cl + [H], 118.9
phenyl: C#Cc1cscc1-c1ccccc1, C#Cc1[c]scc1-c1ccccc1 + [H], 118.7
formyl: C#Cc1cscc1C=O, C#Cc1[c]scc1C=O + [H], 119.0
isopropyl: C#Cc1cscc1C(C)C, C#Cc1[c]scc1C(C)C + [H], 118.4
methyl: C#Cc1cscc1C, C#Cc1[c]scc1C + [H], 118.6
aminomethyl: C#Cc1cscc1CN, C#Cc1[c]scc1CN + [H], 118.5
mercapto: C#Cc1cscc1S, C#Cc1[c]scc1S + [H], 118.8
acetyl: C#Cc1cscc1C(C)=O, C#Cc1[c]scc1C(C)=O + [H], 118.7
fluoro: C#Cc1cscc1F, C#Cc1[c]scc1F + [H], 119.0
cyclopropyl: C#Cc1cscc1C1CC1, C#Cc1[c]scc1C1CC1 + [H], 118.5
methoxycarbonyl: C#Cc1cscc1C(=O)OC, C#Cc1[c]scc1C(=O)OC + [H], 118.9
methylthio: C#Cc1cscc1SC, C#Cc1[c]scc1SC + [H], 118.1
methoxy: C#Cc1cscc1OC, C#Cc1[c]scc1OC + [H], 118.7
bromo: C#Cc1cscc1Br, C#Cc1[c]scc1Br + [H], 118.8